**Isomers (computed, gas phase, 298.15 K, from a machine-learned potential, ±1.1 kJ/mol)**

C19H32FN3:

| isomer | relative enthalpy (kJ/mol) |
| --- | --- |
| C=C[C@H]1CC[C@H](N[C@H]2C[C@H](C#N)CCC[C@@H]2C(C)(C)C)[C@H](F)N1 | 0 |
| C=C[C@H]1CC[C@H](N[C@H]2C[C@@H](C#N)CCC[C@@H]2C(C)(C)C)[C@@H](F)N1 | 23 |
| C=C[C@H]1CC[C@H](N[C@@H]2C[C@H](C#N)CCC[C@@H]2C(C)(C)C)[C@@H](F)N1 | 28 |
| C=C[C@H]1CC[C@H](N[C@H]2C[C@@H](C#N)CCC[C@H]2C(C)(C)C)[C@@H](F)N1 | 35 |

C8H15NO3:

| isomer | relative enthalpy (kJ/mol) |
| --- | --- |
| COCC/C(=N\C[C@H]1CO1)OC | 0 |
| COCC/C(=N/C[C@H]1CO1)OC | 18 |

C11H12O2S:

| isomer | relative enthalpy (kJ/mol) |
| --- | --- |
| O=C(/C=C/c1cccs1)OCC1CC1 | 0 |
| O=C(/C=C\c1cccs1)OCC1CC1 | 18 |

C16H18O3S:

| isomer | relative enthalpy (kJ/mol) |
| --- | --- |
| C(#Cc1ccccc1)CO[C@H]1COC[C@@H]2COCS[C@@H]21 | 0 |
| C(#Cc1ccccc1)CO[C@H]1COC[C@@H]2COCS[C@H]21 | 5 |
| C(#Cc1ccccc1)CO[C@H]1COC[C@H]2COCS[C@H]21 | 6 |
| C(#Cc1ccccc1)CO[C@H]1COC[C@H]2COCS[C@@H]21 | 18 |